Conformers (computed, gas phase, atoms numbered as in the SMILES, hydrogens last, ±0.1 kcal/mol)

**N#C/C(=N/O)[C@H]1CN[C@H](CN)C[C@H]1NO**

{"conformer": "1", "shape": "C3-N4-O5-H16 -179°; C2-C3-C6-C7 -35°; N8-C9-C10-N11 60°; C9-C10-N11-H24 69°; C12-C13-N14-O15 -158°; C3 on C6 equatorial; C10 on C9 equatorial; N14 on C13 axial", "delta_e_kcal_per_mol": 0.00}
{"conformer": "2", "shape": "C3-N4-O5-H16 -180°; C2-C3-C6-C7 -35°; N8-C9-C10-N11 65°; C9-C10-N11-H24 -52°; C12-C13-N14-O15 -159°; C3 on C6 equatorial; C10 on C9 equatorial; N14 on C13 axial", "delta_e_kcal_per_mol": 0.10}
{"conformer": "3", "shape": "C3-N4-O5-H16 -179°; C2-C3-C6-C7 -46°; N8-C9-C10-N11 61°; C9-C10-N11-H24 69°; C12-C13-N14-O15 53°; C3 on C6 equatorial; C10 on C9 equatorial; N14 on C13 axial", "delta_e_kcal_per_mol": 0.76}
{"conformer": "4", "shape": "C3-N4-O5-H16 -179°; C2-C3-C6-C7 -45°; N8-C9-C10-N11 176°; C9-C10-N11-H24 -68°; C12-C13-N14-O15 53°; C3 on C6 equatorial; C10 on C9 equatorial; N14 on C13 axial", "delta_e_kcal_per_mol": 1.63}
{"conformer": "5", "shape": "C3-N4-O5-H16 -179°; C2-C3-C6-C7 -27°; N8-C9-C10-N11 172°; C9-C10-N11-H24 -74°; C12-C13-N14-O15 -73°; C3 on C6 equatorial; C10 on C9 equatorial; N14 on C13 axial", "delta_e_kcal_per_mol": 2.76}

**N#C/C(=N/O)[C@H]1CN[C@H](CN)C[C@@H]1NO**

{"conformer": "1", "shape": "C3-N4-O5-H16 178°; C2-C3-C6-C7 -91°; N8-C9-C10-N11 -61°; C9-C10-N11-H24 -84°; C12-C13-N14-O15 -75°; C3 on C6 equatorial; C10 on C9 equatorial; N14 on C13 equatorial", "delta_e_kcal_per_mol": 0.00}
{"conformer": "2", "shape": "C3-N4-O5-H16 179°; C2-C3-C6-C7 -91°; N8-C9-C10-N11 60°; C9-C10-N11-H24 -46°; C12-C13-N14-O15 61°; C3 on C6 equatorial; C10 on C9 equatorial; N14 on C13 equatorial", "delta_e_kcal_per_mol": 0.06}
{"conformer": "3", "shape": "C3-N4-O5-H16 178°; C2-C3-C6-C7 -91°; N8-C9-C10-N11 64°; C9-C10-N11-H24 -54°; C12-C13-N14-O15 61°; C3 on C6 equatorial; C10 on C9 equatorial; N14 on C13 equatorial", "delta_e_kcal_per_mol": 0.08}
{"conformer": "4", "shape": "C3-N4-O5-H16 178°; C2-C3-C6-C7 -87°; N8-C9-C10-N11 174°; C9-C10-N11-H24 -72°; C12-C13-N14-O15 -75°; C3 on C6 equatorial; C10 on C9 equatorial; N14 on C13 equatorial", "delta_e_kcal_per_mol": 1.46}

**N#C/C(=N/O)c1cc[nH]c1N[C@H](C#N)C(=O)[C@H]1CCc2nonc21**

{"conformer": "1", "shape": "C3-N4-O5-H25 178°; C2-C3-C6-C7 -166°; N9-C10-N11-C12 -105°; C10-N11-C12-C13 -165°; N11-C12-C15-O16 -120°; hydrogen bond N9-H···N23 2.06 Å", "delta_e_kcal_per_mol": 0.00}
{"conformer": "2", "shape": "C3-N4-O5-H25 179°; C2-C3-C6-C7 -154°; N9-C10-N11-C12 78°; C10-N11-C12-C13 -67°; N11-C12-C15-O16 43°", "delta_e_kcal_per_mol": 0.57}
{"conformer": "3", "shape": "C3-N4-O5-H25 -178°; C2-C3-C6-C7 163°; N9-C10-N11-C12 -70°; C10-N11-C12-C13 67°; N11-C12-C15-O16 63°", "delta_e_kcal_per_mol": 1.25}
{"conformer": "4", "shape": "C3-N4-O5-H25 175°; C2-C3-C6-C7 28°; N9-C10-N11-C12 14°; C10-N11-C12-C13 52°; N11-C12-C15-O16 113°; hydrogen bond N9-H···O16 2.30 Å; hydrogen bond N11-H···O5 1.88 Å", "delta_e_kcal_per_mol": 1.88}